## Electron affinities of radicals, calculated (isolated molecules, 298.15 K, machine-learned potential, ±0.02 eV)

radical: anion; electron affinity (eV)
C#CC1CCCC(C(C)=O)[N]1: C#CC1CCCC(C(C)=O)[N-]1; 1.603
C#CC1CCCC(C([CH2])=O)N1: C#CC1CCCC(C([CH2-])=O)N1; 2.089
COC1CCCC([O])C1: COC1CCCC([O-])C1; 2.109
[C]#CC1CCCC(C(C)=O)N1: [C-]#CC1CCCC(C(C)=O)N1; 3.233